Proton affinities, computed (gas phase, 298.15 K, machine-learned potential, ±2 kJ/mol)

NC(CC=O)Cc1ccccc1

ion formed	atom	proton affinity (kJ/mol)
[NH3+]C(CC=O)Cc1ccccc1	N	952.0

NC(CCO)CCc1ccccc1

ion formed	atom	proton affinity (kJ/mol)
[NH3+]C(CCO)CCc1ccccc1	N	989.2

NC(CCl)CC(F)(F)F

ion formed	atom	proton affinity (kJ/mol)
[NH3+]C(CCl)CC(F)(F)F	N	886.8

NC(CCl)CC1CC1

ion formed	atom	proton affinity (kJ/mol)
[NH3+]C(CCl)CC1CC1	N	928.1

NC(CCl)CCl

ion formed	atom	proton affinity (kJ/mol)
[NH3+]C(CCl)CCl	N	894.4

NC(CF)CC=O

ion formed	atom	proton affinity (kJ/mol)
[NH3+]C(CF)CC=O	N	920.1